Isomers (computed, isolated molecules, 298.15 K):

C8H12O2 (±0.5 kcal/mol):

| isomer | relative enthalpy (kcal/mol) |
| --- | --- |
| C=C(/C=C/CCO)C(C)=O | 0.0 |
| C=C(CO/C=C/C)C(C)=O | 6.1 |
| C=COCC(=C)CC(C)=O | 7.9 |
| C=CC/C=C\OCC(=C)O | 22.0 |
| C=C(/C=C/CCO)[C@@H]1CO1 | 27.8 |
| C=C(CO/C=C\C)[C@@H]1CO1 | 36.9 |

C4H8N2O (±0.17 kcal/mol):

| isomer | relative enthalpy (kcal/mol) |
| --- | --- |
| NC/C=C/C(N)=O | 0.0 |
| NC/C=C\C(N)=O | 1.0 |

C3H6N2O (±0.16 kcal/mol):

| isomer | relative enthalpy (kcal/mol) |
| --- | --- |
| N/N=C/[C@@H]1CO1 | 0.0 |
| N/N=C\[C@@H]1CO1 | 1.6 |

C9H9F (±0.2 kcal/mol):

| isomer | relative enthalpy (kcal/mol) |
| --- | --- |
| FC/C=C/c1ccccc1 | 0.0 |
| FC/C=C\c1ccccc1 | 1.9 |

C12H10N2 (±0.6 kcal/mol):

| isomer | relative enthalpy (kcal/mol) |
| --- | --- |
| C/C(=C/CC#N)c1ccc(C#N)cc1 | 0.0 |
| N#CC/C=C/Cc1ccc(C#N)cc1 | 2.3 |
| N#C/C=C/C=C/C=C/c1ccncc1 | 17.7 |
| CC#CCC(=N)c1ccc(C#N)cc1 | 26.1 |
| C#CC/C=N/Cc1ccc(C#N)cc1 | 40.0 |

C9H11NO3 (±0.2 kcal/mol):

| isomer | relative enthalpy (kcal/mol) |
| --- | --- |
| C=C[C@@H](C#N)OC/C=C\OC(C)=O | 0.0 |
| C=C[C@@H](C#N)OC/C=C/OC(C)=O | 1.8 |